Geometry (computed, gas phase, Å, at the energy minimum):

19
C9H9N
H 2.1397 1.6737 -0.1850
C 0.3476 0.5317 -0.4943
H -0.8578 2.8942 0.2894
H -1.2578 -0.9026 -0.5696
H 0.4210 2.2351 -1.7665
H 2.1714 -1.9345 1.7798
H -0.8328 1.0817 -2.1789
C -0.2250 -2.8342 0.9937
C -0.7273 -3.8929 1.2825
H -2.1178 1.7370 -0.1247
C -1.3456 2.3838 -0.5399
C -0.2762 -0.6690 -0.1777
H -1.1677 -4.8262 1.5319
C 1.6429 -1.2458 1.1339
H -1.8285 3.1319 -1.1667
C 1.6140 0.7534 0.0437
C -0.3316 1.5698 -1.3417
N 2.2576 -0.1037 0.8404
C 0.3742 -1.5835 0.6496

Structure: C#Cc1cncc(CC)c1

18
C8H8N2
H -2.4010 -1.3035 -0.2570
C 0.7586 1.3209 0.4467
H 1.5284 4.7645 -0.6571
H -0.6542 0.8841 -1.1214
H -1.3188 -2.6666 -0.0193
N -1.1966 -1.6333 -1.9065
C -0.4006 -0.7672 0.2286
C -0.1531 0.5196 -0.2360
H -0.3113 -2.0591 -2.1482
C 1.0525 2.6515 0.0162
C -1.3916 -1.6662 -0.4590
N 1.1721 -0.4423 2.0284
C 0.2947 -1.1937 1.3552
H -1.9183 -2.1673 -2.3707
C 1.3062 3.7759 -0.3408
C 1.3908 0.7884 1.5778
H 0.1400 -2.1966 1.7362
H 2.1022 1.3910 2.1269

Structure: C#Cc1cncc(CN)c1

19
C9H7NO2
H 0.3897 4.5235 -0.2383
H 2.4697 -4.9066 0.9351
C 0.1010 3.7502 0.4636
C 0.4410 -0.8180 0.4995
O -0.2971 1.4412 0.6286
H 1.2604 -0.5916 1.1656
C 0.2347 -2.1105 0.0137
C 1.1013 -3.1866 0.3759
H 0.8275 3.6793 1.2696
C -0.8480 -2.3280 -0.8432
N -1.6940 -1.3708 -1.2204
C 1.8289 -4.1014 0.6745
C -0.4396 0.1658 0.1029
C 0.0108 2.4413 -0.2556
O 0.1766 2.2551 -1.4254
H -1.0303 -3.3206 -1.2319
C -1.4899 -0.1407 -0.7531
H -2.1786 0.6316 -1.0681
H -0.8641 3.9866 0.9070

Structure: C#Cc1cncc(OC(C)=O)c1

19
C8H7NO2S
N -2.1529 -0.6750 0.8685
H -1.7924 -1.8051 -0.8244
C -0.0525 -0.6705 -0.2724
C 0.1824 1.5513 2.6832
C -1.3696 -1.0947 -0.1270
S 0.9228 -1.2610 -1.6207
O 2.2993 -1.1187 -1.2527
C 0.5001 0.2070 0.6475
H 0.9772 2.9860 4.2496
H -2.2762 0.5071 2.5468
H 1.1687 -0.4278 -3.7632
H 1.5310 0.5198 0.5613
C 0.6017 2.3156 3.5168
C -1.6274 0.1771 1.7463
H -0.4773 -0.1225 -3.1376
H 0.9001 0.8893 -2.5861
O 0.3907 -2.5280 -2.0211
C -0.3093 0.6491 1.6920
C 0.5837 -0.0991 -2.9068

Structure: C#Cc1cncc(S(C)(=O)=O)c1

16
C8H6N2
N -2.3356 3.2574 0.9733
C 0.4077 -0.5493 -0.1797
C -1.5359 2.5329 0.5536
H -1.1651 -2.2344 1.3965
C -0.3382 -2.6894 0.8696
N 1.3990 1.3387 -1.3291
C -0.5729 0.2852 0.3521
C 1.3611 0.0432 -1.0131
H 0.4925 3.1712 -1.0697
H -0.1988 -3.7511 1.0029
H 2.1393 -0.5720 -1.4492
C 0.4586 2.1214 -0.8116
H -1.3478 -0.0959 1.0013
C -0.5464 1.6370 0.0316
C 0.4854 -1.9894 0.0853
H 1.2970 -2.5053 -0.4139

Structure: C=Cc1cncc(C#N)c1

17
C8H7NO
C 2.0314 -1.1274 -1.6905
H 0.9937 -0.9854 0.7880
C -0.7027 -0.2140 2.8818
C -1.2808 1.1383 -0.5458
H 2.2773 -1.0350 -2.7623
C -0.6567 0.3855 0.4592
C 0.4474 -0.3723 0.0844
C 0.8638 -0.3418 -1.2409
H 0.4725 0.4813 -3.1904
H -1.1664 -0.1147 3.8512
H 0.1644 -0.8558 2.8144
N -0.8980 1.1805 -1.8214
H -2.0644 1.0677 1.9543
C -1.1928 0.4370 1.8236
H -2.1446 1.7424 -0.2925
C 0.1637 0.4444 -2.1521
O 2.6921 -1.8307 -0.9609

Structure: C=Cc1cncc(C=O)c1